## Geometry and vibrations (computed, isolated molecules, Å, at the energy minimum)

### CSCC(=O)c1nc(N(C)C)nn1C, C8H14N4OS

28
CSCC(=O)c1nc(N(C)C)nn1C
N 0.815 -0.235 -1.844
H -4.341 1.017 2.399
O -1.156 2.758 0.316
C -0.661 1.478 2.272
H 1.159 -3.381 0.461
C -0.613 1.782 0.802
H 2.934 -3.382 0.443
H -1.642 1.699 -2.147
H -3.381 2.348 3.074
H -0.775 2.399 2.840
N 2.095 -1.892 -0.725
H 2.057 -2.134 1.343
H 3.043 -3.293 -1.916
H 1.302 -3.145 -2.242
H -0.196 2.711 -2.188
C 0.083 0.790 -0.040
N 0.809 -0.226 0.420
H 2.416 -1.882 -2.783
C 2.214 -2.592 -1.988
C 1.244 -0.816 -0.718
H 0.217 0.923 2.587
N 0.083 0.804 -1.380
H -0.339 1.327 -3.306
S -2.080 0.387 2.552
C -0.570 1.699 -2.315
C 2.052 -2.746 0.447
H -3.356 2.029 1.323
C -3.412 1.575 2.310

Harmonic vibrations (cm^-1): 32, 39, 60, 76, 80, 111, 140, 150, 171, 183, 190, 201, 229, 240, 279, 330, 342, 384, 425, 440, 582, 609, 629, 653, 703, 743, 769, 780, 809, 896, 964, 985, 1005, 1040, 1072, 1087, 1088, 1132, 1155, 1181, 1184, 1240, 1262, 1287, 1301, 1341, 1362, 1386, 1444, 1447, 1455, 1463, 1473, 1492, 1494, 1494, 1499, 1503, 1505, 1514, 1525, 1541, 1609, 1730, 2990, 2994, 3046, 3076, 3082, 3100, 3101, 3137, 3148, 3155, 3157, 3161, 3164, 3184
Zero-point energy: 598.3 kJ/mol
Entropy at 298.15 K (vibrations below 60 cm^-1 counted as 60): 535.5 J/(mol K)
Rotational constants (GHz): 1.011, 0.373, 0.297

### CSC[C@](C)(C#C/N=C/c1cn(C(C)C)nn1)c1nccs1, C15H19N5S2

41
CSC[C@](C)(C#C/N=C/c1cn(C(C)C)nn1)c1nccs1
N 0.367 -0.055 -0.816
N 1.562 0.823 5.036
H -1.547 -1.807 -6.510
H -3.519 -3.110 -5.719
H -3.550 -1.458 -5.090
C 0.213 -1.042 5.260
H 1.372 3.307 3.822
C 0.819 0.523 0.308
C -0.665 -1.202 -3.372
H -0.919 -2.009 -2.711
C 1.178 0.950 1.381
C 1.205 0.606 3.802
H 1.207 -0.067 6.927
H 0.864 1.596 -1.991
C 1.014 2.911 2.871
H -3.062 -2.799 -4.044
C 3.154 1.644 2.671
C -0.054 0.014 -3.148
C -0.783 -3.522 -5.463
C 1.002 -0.111 5.869
C 0.441 0.595 -1.921
C -1.213 2.663 4.541
C -3.016 -2.405 -5.060
H 3.475 2.035 3.635
S -0.785 3.027 2.826
H -1.243 -4.252 -6.126
H -2.255 2.951 4.659
H 1.373 3.555 2.068
H 0.245 -3.360 -5.782
N 0.029 0.678 -4.334
C 1.624 1.505 2.661
H -0.316 -1.864 5.710
N -0.495 -0.061 -5.265
C -1.574 -2.225 -5.506
H -0.602 3.256 5.217
H -0.775 -3.939 -4.456
H 3.624 0.676 2.509
N -0.920 -1.204 -4.691
S 0.165 -0.750 3.575
H -1.106 1.607 4.777
H 3.466 2.322 1.878

Harmonic vibrations (cm^-1): 4, 17, 21, 21, 42, 62, 68, 81, 87, 115, 119, 140, 153, 196, 205, 215, 229, 231, 248, 261, 271, 288, 297, 311, 327, 374, 390, 428, 452, 487, 496, 524, 536, 560, 580, 637, 659, 672, 683, 720, 721, 738, 760, 780, 786, 828, 837, 890, 905, 911, 912, 938, 942, 965, 976, 984, 1011, 1038, 1043, 1055, 1075, 1093, 1106, 1134, 1138, 1169, 1174, 1199, 1208, 1228, 1246, 1290, 1301, 1304, 1317, 1353, 1361, 1367, 1393, 1403, 1413, 1421, 1429, 1444, 1463, 1472, 1491, 1493, 1494, 1496, 1502, 1504, 1511, 1519, 1536, 1587, 1662, 2282, 3044, 3045, 3046, 3046, 3052, 3097, 3106, 3114, 3121, 3130, 3131, 3137, 3139, 3140, 3141, 3144, 3227, 3261, 3291
Zero-point energy: 850.6 kJ/mol
Entropy at 298.15 K (vibrations below 60 cm^-1 counted as 60): 681.6 J/(mol K)
Rotational constants (GHz): 0.486, 0.083, 0.079

### CSC[C@](C)(C#C/N=C\c1cn(C(C)C)nn1)c1nccs1, C15H19N5S2

41
CSC[C@](C)(C#C/N=C\c1cn(C(C)C)nn1)c1nccs1
H -1.979 -3.173 2.506
H -1.896 0.035 4.481
H 0.484 2.083 -6.314
C 0.462 0.655 -1.974
C -1.074 -2.586 2.360
C 0.433 -0.855 -2.250
C 2.035 0.306 2.783
H -1.170 -2.042 1.420
H 0.343 -0.199 1.380
N 3.098 1.516 0.921
H -0.874 2.266 -1.447
H -0.787 -2.178 4.453
S -1.782 0.450 -0.241
C 0.850 -0.242 2.327
C 0.904 2.038 -5.322
H -0.228 -1.060 -3.090
N 0.362 -0.899 3.391
C -2.820 -0.777 -1.060
N 0.270 1.301 -4.355
H -0.227 -3.266 2.287
C -2.053 -0.640 3.643
N 2.191 -0.049 4.094
C 2.046 2.668 -4.925
H -2.985 -1.181 3.801
C -0.950 1.200 -1.659
H 0.088 -1.384 -1.363
C 0.924 1.368 -3.230
C 2.151 1.179 0.037
C 1.377 0.944 -0.866
H 3.857 1.429 2.792
H 2.701 3.293 -5.506
H -3.418 -1.248 -0.283
H -3.486 -0.292 -1.770
H 1.434 -1.204 -2.496
H -2.146 -0.050 2.731
H -2.228 -1.536 -1.565
C 3.044 1.120 2.145
C -0.900 -1.624 3.523
H -1.580 1.074 -2.539
S 2.350 2.334 -3.275
N 1.181 -0.774 4.457

Harmonic vibrations (cm^-1): 11, 30, 41, 45, 54, 62, 68, 86, 94, 107, 121, 131, 162, 185, 210, 231, 238, 246, 264, 286, 291, 299, 311, 317, 344, 346, 416, 430, 434, 494, 510, 548, 587, 589, 609, 642, 650, 681, 690, 716, 725, 738, 747, 783, 802, 838, 868, 878, 893, 906, 910, 922, 944, 966, 967, 979, 994, 1031, 1055, 1059, 1072, 1083, 1116, 1132, 1141, 1168, 1176, 1196, 1210, 1231, 1253, 1286, 1301, 1311, 1315, 1353, 1360, 1366, 1396, 1397, 1411, 1427, 1429, 1458, 1459, 1473, 1491, 1494, 1499, 1501, 1501, 1505, 1513, 1520, 1533, 1570, 1658, 2265, 3040, 3042, 3042, 3048, 3063, 3093, 3119, 3125, 3127, 3130, 3132, 3135, 3135, 3140, 3145, 3167, 3229, 3263, 3275
Zero-point energy: 852.9 kJ/mol
Entropy at 298.15 K (vibrations below 60 cm^-1 counted as 60): 673.1 J/(mol K)
Rotational constants (GHz): 0.410, 0.145, 0.114

### CSCC(C)(C)[C@](O)(C1CCCCCC1)[C@H]1CCSC1, C17H32OS2

52
CSCC(C)(C)[C@](O)(C1CCCCCC1)[C@H]1CCSC1
H 0.518 0.458 -3.518
H -2.149 1.316 -0.397
H 0.074 0.408 1.367
C -1.046 -1.304 0.911
H -0.282 -1.718 -1.563
O 0.197 1.539 -1.292
H -3.477 0.136 1.244
C -1.027 -1.571 2.418
H 3.904 2.743 0.002
H 1.572 -2.171 0.253
C -0.581 0.121 0.546
H 3.761 0.286 -1.310
H -0.067 -1.225 2.818
H -1.994 -1.140 4.275
H 2.520 0.239 -2.552
S -0.794 -1.340 -4.462
H -1.906 0.663 -2.500
H 4.349 2.335 1.679
C -2.812 0.928 1.600
H -1.056 -2.650 2.587
H 1.275 -1.133 -3.304
C 2.726 0.551 -1.535
H -3.423 1.832 1.640
C -2.339 0.568 3.011
C 1.813 -0.127 -0.504
C 0.277 0.213 -0.774
C -0.340 -0.678 -1.884
H -0.391 -2.035 0.443
H -1.409 1.097 3.241
C -1.702 1.182 0.583
H 3.179 -1.786 -0.340
H -2.044 -1.506 0.515
H 3.532 3.865 1.324
C 0.341 -0.581 -3.254
S 1.983 2.086 1.325
C 3.608 2.817 1.045
C -2.159 -0.934 3.215
C -2.218 -1.298 -3.331
H 1.879 -0.261 1.676
H -3.077 0.919 3.734
H -1.238 2.141 0.823
C -1.813 -0.379 -2.190
H -2.462 -0.543 -1.333
H -2.426 -2.305 -2.972
C 2.302 0.349 0.880
H 2.633 1.634 -1.503
H 0.600 2.124 -0.637
H -3.091 -0.930 -3.866
H 3.384 0.214 0.925
H 1.881 -2.086 -1.484
H -3.098 -1.426 2.947
C 2.114 -1.633 -0.523

Harmonic vibrations (cm^-1): 29, 34, 56, 74, 83, 94, 120, 150, 163, 172, 181, 194, 211, 217, 233, 247, 264, 266, 279, 296, 316, 321, 340, 344, 373, 383, 403, 420, 456, 467, 486, 502, 515, 539, 547, 563, 626, 718, 723, 737, 758, 766, 796, 822, 827, 841, 858, 868, 887, 895, 901, 913, 927, 950, 953, 972, 980, 982, 999, 1014, 1026, 1028, 1041, 1052, 1066, 1068, 1082, 1092, 1108, 1126, 1137, 1150, 1167, 1182, 1196, 1213, 1223, 1234, 1240, 1241, 1252, 1277, 1285, 1298, 1300, 1311, 1314, 1315, 1338, 1349, 1358, 1364, 1369, 1378, 1383, 1391, 1396, 1400, 1402, 1407, 1422, 1431, 1474, 1475, 1486, 1488, 1490, 1492, 1493, 1496, 1500, 1501, 1502, 1508, 1511, 1518, 1519, 1524, 3004, 3012, 3013, 3019, 3038, 3038, 3040, 3043, 3048, 3051, 3056, 3057, 3060, 3061, 3066, 3069, 3071, 3081, 3082, 3103, 3106, 3117, 3118, 3125, 3129, 3138, 3140, 3140, 3144, 3150, 3181, 3710
Zero-point energy: 1236.0 kJ/mol
Entropy at 298.15 K (vibrations below 60 cm^-1 counted as 60): 634.4 J/(mol K)
Rotational constants (GHz): 0.323, 0.243, 0.170